# Bond lengths and angles (computed, isolated molecules, atoms numbered as in the SMILES, hydrogens last)

## C=C(C)[C@H]1C(=O)NC(=O)[C@H]1CO

bond: length (Å)
C1=C2: 1.333
C2-C3: 1.501
C2-C4: 1.514
C4-C5: 1.527
C5=O6: 1.202
C5-N7: 1.389
N7-C8: 1.379
C8=O9: 1.210
C8-C10: 1.515
C10-C11: 1.523
C11-O12: 1.410
C10-C4: 1.544
C1-H13: 1.081
C1-H14: 1.081
C3-H15: 1.092
C3-H16: 1.092
C3-H17: 1.087
C4-H18: 1.088
N7-H19: 1.008
C10-H20: 1.093
C11-H21: 1.088
C11-H22: 1.094
O12-H23: 0.964

angle: value (degrees)
C1-C2-C3: 122.4
C1-C2-C4: 119.9
C3-C2-C4: 117.7
C2-C4-C5: 109.9
C2-C4-C10: 114.5
C5-C4-C10: 103.5
C4-C5-O6: 127.8
C4-C5-N7: 107.3
O6-C5-N7: 124.8
C5-N7-C8: 114.1
N7-C8-O9: 125.2
N7-C8-C10: 107.4
O9-C8-C10: 127.4
C8-C10-C11: 112.1

## C=C(C)[C@H]1C(=O)NC(=O)[C@@H]1CO

bond: length (Å)
C1=C2: 1.334
C2-C3: 1.500
C2-C4: 1.502
C4-C5: 1.523
C5=O6: 1.203
C5-N7: 1.390
N7-C8: 1.379
C8=O9: 1.207
C8-C10: 1.518
C10-C11: 1.518
C11-O12: 1.417
C10-C4: 1.537
C1-H13: 1.081
C1-H14: 1.081
C3-H15: 1.092
C3-H16: 1.087
C3-H17: 1.091
C4-H18: 1.094
N7-H19: 1.008
C10-H20: 1.094
C11-H21: 1.089
C11-H22: 1.091
O12-H23: 0.960

angle: value (degrees)
C1-C2-C3: 122.6
C1-C2-C4: 120.2
C3-C2-C4: 117.1
C2-C4-C5: 114.2
C2-C4-C10: 115.2
C5-C4-C10: 104.0
C4-C5-O6: 128.2
C4-C5-N7: 107.0
O6-C5-N7: 124.8
C5-N7-C8: 114.2
N7-C8-O9: 125.6
N7-C8-C10: 107.2
O9-C8-C10: 127.2
C8-C10-C11: 111.1

## C#CO[C@H](O)C[C@]1(S(N)(=O)=O)C[C@@H](NN)[C@H](CN)CO1

bond: length (Å)
C1#C2: 1.202
C2-O3: 1.306
O3-C4: 1.446
C4-O5: 1.386
C4-C6: 1.513
C6-C7: 1.533
C7-S8: 1.835
S8-N9: 1.620
S8=O10: 1.430
S8=O11: 1.433
C7-C12: 1.538
C12-C13: 1.547
C13-N14: 1.455
N14-N15: 1.433
C13-C16: 1.528
C16-C17: 1.526
C17-N18: 1.465
C16-C19: 1.513
C19-O20: 1.432
O20-C7: 1.413
C1-H21: 1.060
C4-H22: 1.089
O5-H23: 0.965
C6-H24: 1.091
C6-H25: 1.090
N9-H26: 1.014
N9-H27: 1.010
C12-H28: 1.091
C12-H29: 1.091
C13-H30: 1.090
N14-H31: 1.012
N15-H32: 1.015
N15-H33: 1.010
C16-H34: 1.094
C17-H35: 1.096
C17-H36: 1.089
N18-H37: 1.009
N18-H38: 1.011
C19-H39: 1.089
C19-H40: 1.094

angle: value (degrees)
C1-C2-O3: 178.3
C2-O3-C4: 113.8
O3-C4-O5: 110.3
O3-C4-C6: 103.8
O5-C4-C6: 115.3
C4-C6-C7: 118.0
C6-C7-S8: 111.3
C6-C7-C12: 107.7
C6-C7-O20: 109.7
S8-C7-C12: 108.3
S8-C7-O20: 105.2
C12-C7-O20: 114.7
C7-S8-N9: 108.1
C7-S8-O10: 107.6

## O=[N+]([O-])[C@H]1N[C@@H]1C(F)F

bond: length (Å)
O1=N2: 1.217
N2-O3: 1.222
N2-C4: 1.479
C4-N5: 1.438
N5-C6: 1.460
C6-C7: 1.495
C7-F8: 1.355
C7-F9: 1.353
C6-C4: 1.476
C4-H10: 1.078
N5-H11: 1.016
C6-H12: 1.082
C7-H13: 1.089

angle: value (degrees)
O1-N2-O3: 126.2
O1-N2-C4: 116.3
O3-N2-C4: 117.5
N2-C4-N5: 117.6
N2-C4-C6: 114.9
N5-C4-C6: 60.1
C4-N5-C6: 61.2
N5-C6-C7: 115.1
N5-C6-C4: 58.6
C7-C6-C4: 119.5
C6-C7-F8: 109.6
C6-C7-F9: 109.3
F8-C7-F9: 107.4

## O=CC[C@H](C=O)c1ccc(Cl)cc1

bond: length (Å)
O1=C2: 1.207
C2-C3: 1.505
C3-C4: 1.520
C4-C5: 1.516
C5=O6: 1.206
C4-C7: 1.513
C7:C8: 1.393
C8:C9: 1.391
C9:C10: 1.387
C10-Cl11: 1.730
C10:C12: 1.389
C12:C13: 1.389
C13:C7: 1.396
C2-H14: 1.103
C3-H15: 1.091
C3-H16: 1.094
C4-H17: 1.092
C5-H18: 1.103
C8-H19: 1.082
C9-H20: 1.080
C12-H21: 1.080
C13-H22: 1.083

angle: value (degrees)
O1-C2-C3: 123.8
C2-C3-C4: 112.4
C3-C4-C5: 110.8
C3-C4-C7: 112.7
C5-C4-C7: 108.3
C4-C5-O6: 123.8
C4-C7-C8: 120.9
C4-C7-C13: 120.3
C8-C7-C13: 118.8
C7-C8-C9: 121.0
C8-C9-C10: 119.1
C9-C10-Cl11: 119.5
C9-C10-C12: 121.0
Cl11-C10-C12: 119.4